Isomers (calculated, isolated molecules, 298.15 K):

**C8H13NO4 (±2 kJ/mol)**

isomer	relative enthalpy (kJ/mol)
C=C[C@@H](OC/C=C\COC)[N+](=O)[O-]	540
CC(=O)[C@@H]1CCC[C@@H](O[N+](=O)[O-])C1	399
CC(C)(C)[C@@H]1C[C@@H]([N+](=O)[O-])OC1=O	264
COC(=O)[C@@H]1CCN(OC)C(=O)C1	193
CC(=O)O[C@@H](N)C(=O)OCC1CC1	97
COC(=O)[C@@H]1C[C@@H](N(C)C)C(=O)O1	88
CC(=O)N[C@@]12OCC[C@@H]1COCO2	72
COC(=O)/C=C/N(C)CCC(=O)O	52
C=C[C@@H](CC(=O)O)OC(=O)CCN	46
COC(=O)CN(C)C(=O)CC(C)=O	34
COC(=O)C[C@@H](CC=O)NC(C)=O	17
CC(=O)N[C@@H]1CO[C@H](OC(C)=O)C1	0

**C11H19N5O (±1.1 kJ/mol)**

isomer	relative enthalpy (kJ/mol)
C1CN[C@@H]2O[C@H](CCc3nn[nH]n3)CC[C@@H]2C1	20
C1CN[C@@H]2O[C@@H](CCc3nn[nH]n3)CC[C@H]2C1	19
C1CN[C@@H]2O[C@@H](CCc3nn[nH]n3)CC[C@@H]2C1	16
C1CN[C@@H]2O[C@H](CCc3nn[nH]n3)CC[C@H]2C1	0

**C18H25NO4S (±1.4 kJ/mol)**

isomer	relative enthalpy (kJ/mol)
CO[C@@]1(C#N)C[C@H](CCO)CCC[C@@H](S(=O)(=O)c2ccccc2)C1	16
CO[C@@]1(C#N)C[C@@H](CCO)CCC[C@@H](S(=O)(=O)c2ccccc2)C1	15
CO[C@@]1(C#N)C[C@H](CCO)CCC[C@H](S(=O)(=O)c2ccccc2)C1	13
CO[C@@]1(C#N)C[C@@H](CCO)CCC[C@H](S(=O)(=O)c2ccccc2)C1	0

**C6H10OSi (±1.5 kJ/mol)**

isomer	relative enthalpy (kJ/mol)
C#CCC[SiH2][C@@H]1CO1	162
CC#C[C@@H](O)/C=C/[SiH3]	111
CC#C[C@@H](C=O)C[SiH3]	63
CC#CC[C@@H]([SiH3])C=O	57
CC#CC[SiH2]C(C)=O	35
C#CCCO[SiH2]C=C	6
C=CCC(=O)/C=C\[SiH3]	1
C#CC[SiH2]CC(C)=O	0

**C8H12BrF4N3O4 (±1.3 kJ/mol)**

isomer	relative enthalpy (kJ/mol)
CN[C@@]1(OC(F)(F)F)[C@H](Br)[C@@](F)(OC)[C@]1(CN)[N+](=O)[O-]	8
CN[C@@]1(OC(F)(F)F)[C@H](Br)[C@@](F)(OC)[C@@]1(CN)[N+](=O)[O-]	6
CN[C@@]1(OC(F)(F)F)[C@@H](Br)[C@@](F)(OC)[C@@]1(CN)[N+](=O)[O-]	5
CN[C@@]1(OC(F)(F)F)[C@@H](Br)[C@](F)(OC)[C@]1(CN)[N+](=O)[O-]	0

**C10H13NO (±0.9 kJ/mol)**

isomer	relative enthalpy (kJ/mol)
COc1cccc(/C=C\CN)c1	9
COc1cccc(/C=C/CN)c1	0